Calculated bond lengths and angles of O=CC[C@H](O)[C@H](O)S (isolated molecules, atoms numbered as in the SMILES, hydrogens last)

| bond | length (Å) |
| --- | --- |
| O1=C2 | 1.211 |
| C2-C3 | 1.500 |
| C3-C4 | 1.516 |
| C4-O5 | 1.418 |
| C4-C6 | 1.524 |
| C6-O7 | 1.399 |
| C6-S8 | 1.826 |

| angle | value (degrees) |
| --- | --- |
| O1-C2-C3 | 124.0 |
| C2-C3-C4 | 112.5 |
| C3-C4-O5 | 111.8 |
| C3-C4-C6 | 114.2 |
| O5-C4-C6 | 106.0 |
| C4-C6-O7 | 109.6 |
| C4-C6-S8 | 112.7 |
| O7-C6-S8 | 113.3 |